**Computed conformers (isolated molecules, atoms numbered as in the SMILES, hydrogens last, ±0.4 kJ/mol)**

C[C@@H](C[C@H](F)Oc1cc(C(F)(F)F)cnn1)[C@H]1CCNC1

conformer,shape,ΔE (kJ/mol)
1,C1-C2-C3-C4 57°; C2-C3-C4-F5 -172°; C3-C4-O6-C7 -161°; C4-O6-C7-C8 -178°; C8-C9-C10-F11 123°,0.0
2,C1-C2-C3-C4 179°; C2-C3-C4-F5 176°; C3-C4-O6-C7 -163°; C4-O6-C7-C8 -173°; C8-C9-C10-F11 2°,0.7
3,C1-C2-C3-C4 -63°; C2-C3-C4-F5 -61°; C3-C4-O6-C7 -89°; C4-O6-C7-C8 -175°; C8-C9-C10-F11 5°,2.9
4,C1-C2-C3-C4 67°; C2-C3-C4-F5 -70°; C3-C4-O6-C7 -90°; C4-O6-C7-C8 -174°; C8-C9-C10-F11 -126°,3.5
5,C1-C2-C3-C4 -161°; C2-C3-C4-F5 175°; C3-C4-O6-C7 -163°; C4-O6-C7-C8 -176°; C8-C9-C10-F11 0°,4.0

C[C@@H](C[C@@H](F)c1cc(C(F)F)ncn1)c1ccc(/C=N/O)cc1

conformer,shape,ΔE (kJ/mol)
1,C1-C2-C3-C4 -177°; C2-C3-C4-F5 61°; C3-C4-C6-C7 -115°; C7-C8-C9-F10 44°; C1-C2-C15-C16 122°,0.0
2,C1-C2-C3-C4 -176°; C2-C3-C4-F5 61°; C3-C4-C6-C7 -115°; C7-C8-C9-F10 -82°; C1-C2-C15-C16 124°,0.4
3,C1-C2-C3-C4 -177°; C2-C3-C4-F5 -73°; C3-C4-C6-C7 -113°; C7-C8-C9-F10 -56°; C1-C2-C15-C16 115°,4.1
4,C1-C2-C3-C4 -179°; C2-C3-C4-F5 158°; C3-C4-C6-C7 128°; C7-C8-C9-F10 -81°; C1-C2-C15-C16 -66°,5.7
5,C1-C2-C3-C4 -60°; C2-C3-C4-F5 179°; C3-C4-C6-C7 -89°; C7-C8-C9-F10 90°; C1-C2-C15-C16 129°,8.8

C[C@@H](C[C@H](F)c1cc(C(F)F)ncn1)c1ccc(/C=N/O)cc1

conformer,shape,ΔE (kJ/mol)
1,C1-C2-C3-C4 178°; C2-C3-C4-F5 44°; C3-C4-C6-C7 120°; C7-C8-C9-F10 -20°; C1-C2-C15-C16 -63°,0.0
2,C1-C2-C3-C4 -177°; C2-C3-C4-F5 48°; C3-C4-C6-C7 115°; C7-C8-C9-F10 -12°; C1-C2-C15-C16 115°,1.3
3,C1-C2-C3-C4 -61°; C2-C3-C4-F5 -59°; C3-C4-C6-C7 110°; C7-C8-C9-F10 63°; C1-C2-C15-C16 125°,16.1
4,C1-C2-C3-C4 -60°; C2-C3-C4-F5 -58°; C3-C4-C6-C7 107°; C7-C8-C9-F10 50°; C1-C2-C15-C16 142°,16.6
5,C1-C2-C3-C4 -61°; C2-C3-C4-F5 -58°; C3-C4-C6-C7 108°; C7-C8-C9-F10 58°; C1-C2-C15-C16 -27°,17.4